## Computed electron affinities of radicals (gas phase, 298.15 K, machine-learned potential, ±2 kJ/mol)

radical: anion | electron affinity (kJ/mol)
CN(C)[C]1CC(C(N)=O)OC1=O: CN(C)[C-]1CC(C(N)=O)OC1=O | 146
CN(C)C1C[C](C(N)=O)OC1=O: CN(C)C1C[C-](C(N)=O)OC1=O | 159
CN(C)[C]1CC(Br)OC1=O: CN(C)[C-]1CC(Br)OC1=O | 163
CCC1C[CH]C(=O)O1: CCC1C[CH-]C(=O)O1 | 165
CN(C)[C]1CC(C#N)OC1=O: CN(C)[C-]1CC(C#N)OC1=O | 169
CN(C)[C]1CC(C(=O)O)OC1=O: CN(C)[C-]1CC(C(=O)O)OC1=O | 169
CN(C)C1C[C](C#N)OC1=O: CN(C)C1C[C-](C#N)OC1=O | 173
CN(C)C1C[C](C(=O)O)OC1=O: CN(C)C1C[C-](C(=O)O)OC1=O | 184
CC[C]1CC([N+](=O)[O-])OC1=O: CC[C-]1CC([N+](=O)[O-])OC1=O | 218
CN(C)C1C[C](C(F)(F)F)C(=O)O1: CN(C)C1C[C-](C(F)(F)F)C(=O)O1 | 262
CN(C)C1C[C](C#N)C(=O)O1: CN(C)C1C[C-](C#N)C(=O)O1 | 273
CN(C)C1CC(C([NH])=O)OC1=O: CN(C)C1CC(C([NH-])=O)OC1=O | 336
CN(C)C1CC(C([O])=O)OC1=O: CN(C)C1CC(C(=O)[O-])OC1=O | 397